Bond dissociation enthalpies (calculated, isolated molecules, 298.15 K, from a machine-learned potential, ±2 kJ/mol):

**CS(=O)(=O)c1ncccc1N**

| bond | radicals formed | bond dissociation enthalpy (kJ/mol) |
| --- | --- | --- |
| C-S | [CH3] + Nc1cccnc1[S](=O)=O | 307.6 |
| C-S | C[S](=O)=O + Nc1[c]nccc1 | 328.4 |
| C-N | CS(=O)(=O)c1[c]cccn1 + [NH2] | 459.7 |
| C-H | [CH2]S(=O)(=O)c1ncccc1N + [H] | 438.5 |
| C-H | CS(=O)(=O)c1n[c]ccc1N + [H] | 457.6 |
| C-H | CS(=O)(=O)c1nc[c]cc1N + [H] | 473.8 |
| C-H | CS(=O)(=O)c1ncc[c]c1N + [H] | 472.4 |
| N-H | CS(=O)(=O)c1ncccc1[NH] + [H] | 403.1 |

**CC(=O)OC1CCNC1**

| bond | radicals formed | bond dissociation enthalpy (kJ/mol) |
| --- | --- | --- |
| C-C | [CH3] + O=[C]OC1CCNC1 | 391.5 |
| C-O | C[C]=O + [O]C1CCNC1 | 409.3 |
| C-O | CC([O])=O + [CH]1CCNC1 | 370.4 |
| C-H | [CH2]C(=O)OC1CCNC1 + [H] | 410.6 |
| C-H | CC(=O)O[C]1CCNC1 + [H] | 413.3 |
| C-H | CC(=O)OC1[CH]CNC1 + [H] | 413.8 |
| C-H | CC(=O)OC1C[CH]NC1 + [H] | 382.0 |
| N-H | CC(=O)OC1CC[N]C1 + [H] | 384.3 |
| C-H | CC(=O)OC1[CH]NCC1 + [H] | 375.5 |

**CNc1cc(N)on1**

| bond | radicals formed | bond dissociation enthalpy (kJ/mol) |
| --- | --- | --- |
| C-N | [CH3] + [NH]c1cc(N)on1 | 315.6 |
| C-N | C[NH] + Nc1c[c]no1 | 444.0 |
| C-N | CNc1c[c]on1 + [NH2] | 467.7 |
| C-H | [CH2]Nc1cc(N)on1 + [H] | 389.5 |
| N-H | C[N]c1cc(N)on1 + [H] | 384.7 |
| C-H | CNc1[c]c(N)on1 + [H] | 508.2 |
| N-H | CNc1cc([NH])on1 + [H] | 362.4 |

**N#CNC(C(=O)O)c1ccc(C#N)cc1**

| bond | radicals formed | bond dissociation enthalpy (kJ/mol) |
| --- | --- | --- |
| C-N | [C]#N + N#Cc1ccc(C([NH])C(=O)O)cc1 | 473.7 |
| C-N | N#C[NH] + N#Cc1ccc([CH]C(=O)O)cc1 | 250.2 |
| C-C | N#CN[CH]c1ccc(C#N)cc1 + O=[C]O | 314.5 |
| C-O | N#CNC([C]=O)c1ccc(C#N)cc1 + [OH] | 465.7 |
| C-C | N#CN[CH]C(=O)O + N#Cc1cc[c]cc1 | 360.0 |
| C-C | N#CNC(C(=O)O)c1cc[c]cc1 + [C]#N | 556.3 |
| N-H | N#C[N]C(C(=O)O)c1ccc(C#N)cc1 + [H] | 399.4 |
| C-H | N#CN[C](C(=O)O)c1ccc(C#N)cc1 + [H] | 329.7 |
| O-H | N#CNC(C([O])=O)c1ccc(C#N)cc1 + [H] | 473.1 |
| C-H | N#CNC(C(=O)O)c1[c]cc(C#N)cc1 + [H] | 476.8 |
| C-H | N#CNC(C(=O)O)c1c[c]c(C#N)cc1 + [H] | 480.4 |

**Cc1ccc(C2C=C(c3ccco3)C2)cc1**

| bond | radicals formed | bond dissociation enthalpy (kJ/mol) |
| --- | --- | --- |
| C-C | [CH3] + [c]1ccc(C2C=C(c3ccco3)C2)cc1 | 431.9 |
| C-C | Cc1cc[c]cc1 + [CH]1C=C(c2ccco2)C1 | 373.0 |
| C-C | Cc1ccc(C2C=[C]C2)cc1 + [c]1ccco1 | 541.8 |
| C-H | [CH2]c1ccc(C2C=C(c3ccco3)C2)cc1 + [H] | 373.0 |
| C-H | Cc1[c]cc(C2C=C(c3ccco3)C2)cc1 + [H] | 469.3 |
| C-H | Cc1c[c]c(C2C=C(c3ccco3)C2)cc1 + [H] | 470.4 |
| C-H | Cc1ccc([C]2C=C(c3ccco3)C2)cc1 + [H] | 320.0 |
| C-H | Cc1ccc(C2[C]=C(c3ccco3)C2)cc1 + [H] | 472.0 |
| C-H | Cc1ccc(C2C=C(c3[c]cco3)C2)cc1 + [H] | 502.6 |
| C-H | Cc1ccc(C2C=C(c3c[c]co3)C2)cc1 + [H] | 501.7 |
| C-H | Cc1ccc(C2C=C(c3cc[c]o3)C2)cc1 + [H] | 500.6 |
| C-H | Cc1ccc(C2[CH]C(c3ccco3)=C2)cc1 + [H] | 387.4 |

**CC(C)(C)CNS(=O)(=O)c1cccc(S)c1**

| bond | radicals formed | bond dissociation enthalpy (kJ/mol) |
| --- | --- | --- |
| C-C | [CH3] + C[C](C)CNS(=O)(=O)c1cccc(S)c1 | 368.4 |
| C-C | C[C](C)C + [CH2]NS(=O)(=O)c1cccc(S)c1 | 349.8 |
| C-N | [CH2]C(C)(C)C + [NH]S(=O)(=O)c1cccc(S)c1 | 392.4 |
| N-S | CC(C)(C)C[NH] + O=[S](=O)c1cccc(S)c1 | 312.5 |
| C-S | CC(C)(C)CN[S](=O)=O + Sc1c[c]ccc1 | 355.2 |
| C-S | CC(C)(C)CNS(=O)(=O)c1c[c]ccc1 + [SH] | 367.9 |
| C-H | [CH2]C(C)(C)CNS(=O)(=O)c1cccc(S)c1 + [H] | 429.6 |
| C-H | CC(C)(C)[CH]NS(=O)(=O)c1cccc(S)c1 + [H] | 400.2 |
| N-H | CC(C)(C)C[N]S(=O)(=O)c1cccc(S)c1 + [H] | 420.0 |
| C-H | CC(C)(C)CNS(=O)(=O)c1[c]ccc(S)c1 + [H] | 480.7 |
| C-H | CC(C)(C)CNS(=O)(=O)c1c[c]cc(S)c1 + [H] | 473.3 |
| C-H | CC(C)(C)CNS(=O)(=O)c1cc[c]c(S)c1 + [H] | 475.7 |
| S-H | CC(C)(C)CNS(=O)(=O)c1cccc([S])c1 + [H] | 341.3 |
| C-H | CC(C)(C)CNS(=O)(=O)c1[c]c(S)ccc1 + [H] | 478.1 |

**NCC(Nc1ccc2c(c1)NCC(C=O)C2)C(F)(F)F**

| bond | radicals formed | bond dissociation enthalpy (kJ/mol) |
| --- | --- | --- |
| C-N | [NH2] + [CH2]C(Nc1ccc2c(c1)NCC(C=O)C2)C(F)(F)F | 370.3 |
| C-C | [CH2]N + O=CC1CNc2cc(N[CH]C(F)(F)F)ccc2C1 | 313.1 |
| C-N | NC[CH]C(F)(F)F + [NH]c1ccc2c(c1)NCC(C=O)C2 | 313.4 |
| C-N | [NH]C(CN)C(F)(F)F + O=CC1CNc2c[c]ccc2C1 | 426.1 |
| C-C | NCC(Nc1ccc2c(c1)NC[CH]C2)C(F)(F)F + [CH]=O | 348.8 |
| C-C | NC[CH]Nc1ccc2c(c1)NCC(C=O)C2 + F[C](F)F | 374.8 |
| C-F | NCC(Nc1ccc2c(c1)NCC(C=O)C2)[C](F)F + [F] | 531.0 |
| N-H | [NH]CC(Nc1ccc2c(c1)NCC(C=O)C2)C(F)(F)F + [H] | 425.0 |
| C-H | N[CH]C(Nc1ccc2c(c1)NCC(C=O)C2)C(F)(F)F + [H] | 390.1 |
| C-H | NC[C](Nc1ccc2c(c1)NCC(C=O)C2)C(F)(F)F + [H] | 390.0 |
| N-H | NCC([N]c1ccc2c(c1)NCC(C=O)C2)C(F)(F)F + [H] | 376.4 |
| C-H | NCC(Nc1[c]cc2c(c1)NCC(C=O)C2)C(F)(F)F + [H] | 478.1 |
| C-H | NCC(Nc1c[c]c2c(c1)NCC(C=O)C2)C(F)(F)F + [H] | 469.4 |
| C-H | NCC(Nc1[c]c2c(cc1)CC(C=O)CN2)C(F)(F)F + [H] | 473.6 |
| N-H | NCC(Nc1ccc2c(c1)[N]CC(C=O)C2)C(F)(F)F + [H] | 364.0 |
| C-H | NCC(Nc1ccc2c(c1)N[CH]C(C=O)C2)C(F)(F)F + [H] | 376.6 |
| C-H | NCC(Nc1ccc2c(c1)NC[C](C=O)C2)C(F)(F)F + [H] | 369.8 |
| C-H | NCC(Nc1ccc2c(c1)NCC([C]=O)C2)C(F)(F)F + [H] | 374.0 |
| C-H | NCC(Nc1ccc2c(c1)NCC(C=O)[CH]2)C(F)(F)F + [H] | 354.2 |

**CC(CN(C)C)C1CC1**

| bond | radicals formed | bond dissociation enthalpy (kJ/mol) |
| --- | --- | --- |
| C-C | [CH3] + CN(C)C[CH]C1CC1 | 361.2 |
| C-C | C[CH]C1CC1 + [CH2]N(C)C | 327.2 |
| C-N | [CH2]C(C)C1CC1 + C[N]C | 332.3 |
| C-N | C[N]CC(C)C1CC1 + [CH3] | 324.6 |
| C-C | C[CH]CN(C)C + [CH]1CC1 | 406.4 |
| C-H | [CH2]C(CN(C)C)C1CC1 + [H] | 424.9 |
| C-H | C[C](CN(C)C)C1CC1 + [H] | 397.8 |
| C-H | CC([CH]N(C)C)C1CC1 + [H] | 388.5 |
| C-H | [CH2]N(C)CC(C)C1CC1 + [H] | 389.6 |
| C-H | CC(CN(C)C)[C]1CC1 + [H] | 445.8 |
| C-H | CC(CN(C)C)C1[CH]C1 + [H] | 455.4 |